**Tautomers, calculated (isolated molecules, 298.15 K, from a machine-learned potential, ±1.5 kJ/mol)**

tautomer A: tautomer B | ΔH (A to B) (kJ/mol) | ΔG (A to B) (kJ/mol) | B at equilibrium (%)
CC(C)(C)CC(=O)S: CC(C)(C)CC(O)=S | 19 | 20 | <1
CC(C)(C)CC(=O)S: CC(C)(C)C=C(O)S | 78 | 76 | <1
CC(C)CC(=O)S: CC(C)C=C(O)S | 74 | 72 | <1
CC(C)CC(=O)S: CC(C)CC(O)=S | 18 | 19 | <1